Bond lengths and angles of FC(F)(F)[C@H]1N[C@H]1Br (computed, isolated molecules, atoms numbered as in the SMILES, hydrogens last)

bond: length (Å)
F1-C2: 1.338
C2-F3: 1.334
C2-F4: 1.334
C2-C5: 1.503
C5-N6: 1.470
N6-C7: 1.447
C7-Br8: 1.907
C7-C5: 1.474

angle: value (degrees)
F1-C2-F3: 107.2
F1-C2-F4: 107.2
F1-C2-C5: 109.5
F3-C2-F4: 108.1
F3-C2-C5: 111.6
F4-C2-C5: 113.0
C2-C5-N6: 120.4
C2-C5-C7: 122.8
N6-C5-C7: 58.8
C5-N6-C7: 60.7
N6-C7-Br8: 121.4
N6-C7-C5: 60.4
Br8-C7-C5: 122.4